**Calculated conformers of N#CC[C@@H](N)c1cccs1 (gas phase, atoms numbered as in the SMILES, hydrogens last, from a machine-learned potential, ±0.1 kcal/mol)**

conformer: shape | relative energy (kcal/mol)
1: C2-C3-C4-N5 61°; C3-C4-N5-H14 -61°; C3-C4-C6-C7 96° | 0.00
2: C2-C3-C4-N5 175°; C3-C4-N5-H14 -64°; C3-C4-C6-C7 94° | 0.92
3: C2-C3-C4-N5 174°; C3-C4-N5-H14 -178°; C3-C4-C6-C7 111° | 1.74
4: C2-C3-C4-N5 176°; C3-C4-N5-H14 174°; C3-C4-C6-C7 -80° | 2.05
5: C2-C3-C4-N5 57°; C3-C4-N5-H14 -53°; C3-C4-C6-C7 121° | 2.15